## Computed reaction enthalpies from bond strengths (isolated molecules, 298.15 K, bond dissociation enthalpies in kcal/mol, from a machine-learned potential, ±0.6 kcal/mol)

COC(=O)c1cncc(C#N)c1 + S (hydrogen sulfide) → COC(=O)c1cncc(S)c1 + C#N (hydrogen cyanide); broken C-C in COC(=O)c1cncc(C#N)c1 132.1, S-H in S (hydrogen sulfide) 90.9; formed C-S in COC(=O)c1cncc(S)c1 87.9, C-H in C#N (hydrogen cyanide) 126.3; ΔH 223.0 - 214.2 = 8.8 kcal/mol